## Calculated reaction thermochemistry (isolated molecules, 298.15 K, machine-learned potential, ±3 kJ/mol)

reaction: ΔH (kJ/mol); ΔG (kJ/mol)
- CC(=O)Nc1cc(C#N)nc(N)n1 + ClCl → N#Cc1cc(NC(=O)CCl)nc(N)n1 + Cl: -108; -103
- CC(=O)Nc1cc(C(C)=O)nc(C)n1 + O → CC(=O)O + CC(=O)c1cc(N)nc(C)n1: -5; -11
- CC(=O)Nc1cc(C(C)C)nc(C(F)(F)F)n1 + ClCl → CC(=O)Nc1nc(C(F)(F)F)nc(C(C)C)c1Cl + Cl: -101; -95
- CC(=O)Nc1cc(C=O)nc([N+](=O)[O-])n1 + C → CC + O=CNc1cc(C=O)nc([N+](=O)[O-])n1: 43; 43
- CC(=O)Nc1cc(Cl)nc(CN)n1 + ClCl → CC(=O)Nc1cc(Cl)nc(C(N)Cl)n1 + Cl: -141; -136
- CC(=O)Nc1cc(NC(C)=O)nc(NC(C)=O)n1 + O[N+](=O)[O-] → CC(=O)Nc1nc(NC(C)=O)c([N+](=O)[O-])c(NC(C)=O)n1 + O: -79; -67